Bonds broken and formed, calculated (isolated molecules, 298.15 K, bond dissociation enthalpies in kcal/mol, machine-learned potential, ±0.6 kcal/mol)

COCCC(C(=O)O)c1ccc(C(F)(F)F)cc1 + C → CCCOC + O=C(O)Cc1ccc(C(F)(F)F)cc1; broken C-C in COCCC(C(=O)O)c1ccc(C(F)(F)F)cc1 76.2, C-H in C 104.7; formed C-C in CCCOC 90.3, C-H in O=C(O)Cc1ccc(C(F)(F)F)cc1 84.5; ΔH 180.9 - 174.8 = 6.1 kcal/mol

C#CC1CC(C2CC2)C(=O)O1 + O → OC1CC1 + C#CC1CCC(=O)O1; broken C-C in C#CC1CC(C2CC2)C(=O)O1 94.2, O-H in O 118.6; formed C-O in OC1CC1 102.7, C-H in C#CC1CCC(=O)O1 95.9; ΔH 212.8 - 198.6 = 14.2 kcal/mol